Computed isomers (isolated molecules, 298.15 K):

C7H11NO3 (±2 kJ/mol)

isomer	enthalpy above the lowest of these (kJ/mol)
CC[C@H]1C[C@H](C(N)=O)OC1=O	0.0
CC(=O)N[C@H]1C[C@@H](C)OC1=O	9.2
C=CCN(CC(C)=O)C(=O)O	101.6
CCCC(=O)/N=C\C(=O)OC	140.1
C=CCOC(=O)[C@H](N)C(C)=O	158.0
O=[N+]([O-])/C=C(\O)CC1CCC1	445.5

C6H9NO2S (±0.8 kJ/mol)

isomer	enthalpy above the lowest of these (kJ/mol)
CC(=O)[C@]1(N)CS[C@H]1C=O	0.0
CC(=O)[C@]1(N)CS[C@@H]1C=O	2.8

C5H9NO (±0.7 kJ/mol)

isomer	enthalpy above the lowest of these (kJ/mol)
C1C[C@H]([C@@H]2CO2)N1	0.0
C1C[C@H]([C@H]2CO2)N1	0.0